**Electron affinities of radicals (computed, isolated molecules, 298.15 K, from a machine-learned potential, ±0.5 kcal/mol)**

| radical | anion | electron affinity (kcal/mol) |
| --- | --- | --- |
| [NH]CCc1ccccc1 | [NH-]CCc1ccccc1 | 21.6 |
| CC[C](N)C(=O)O | CC[C-](N)C(=O)O | 23.4 |
| N#C[CH]NC(=O)CF | N#C[CH-]NC(=O)CF | 39.0 |
| O=C[C]1CCOCC1 | O=C[C-]1CCOCC1 | 40.5 |
| N#CCNC(=O)[CH]F | N#CCNC(=O)[CH-]F | 44.9 |
| C=CC(=O)C=CC[O] | C=CC(=O)C=CC[O-] | 56.0 |
| NCc1cscc1[S] | NCc1cscc1[S-] | 57.5 |
| [NH]C(=O)c1cccnn1 | [NH-]C(=O)c1cccnn1 | 73.4 |
| N=C(CCF)B([O])O | N=C(CCF)B([O-])O | 82.8 |
| N#CC[N]C(=O)CF | N#CC[N-]C(=O)CF | 85.2 |